Computed positions (Å), relaxed molecules. Atoms in the order of the SMILES, hydrogens last

C#CC[C@@H]1C[C@H]1OC:

18
C#CC[C@@H]1C[C@H]1OC
C -0.117 2.476 1.871
C -0.601 1.971 0.890
C -1.150 1.337 -0.310
C -0.205 0.311 -0.887
C -0.749 -0.816 -1.732
C -0.221 -1.093 -0.367
O 0.976 -1.792 -0.301
C 1.695 -1.462 0.873
H 0.300 2.929 2.736
H -1.374 2.104 -1.053
H -2.099 0.857 -0.059
H 0.771 0.681 -1.170
H -0.141 -1.154 -2.557
H -1.818 -0.870 -1.886
H -0.929 -1.324 0.425
H 1.138 -1.757 1.767
H 1.892 -0.389 0.922
H 2.633 -2.008 0.837

O=C(O)[C@@H](CCl)[C@H]1CO1:

16
O=C(O)[C@@H](CCl)[C@H]1CO1
O 2.200 0.391 -0.288
C 1.415 -0.516 -0.242
O 1.776 -1.810 -0.345
C -0.080 -0.367 -0.091
C -0.631 -1.237 1.028
Cl 0.137 -0.845 2.592
C -0.453 1.078 0.086
C -0.886 1.883 -1.047
O -1.842 1.346 -0.123
H 2.737 -1.820 -0.432
H -0.538 -0.730 -1.016
H -1.696 -1.058 1.140
H -0.441 -2.288 0.840
H -0.020 1.577 0.944
H -0.771 2.958 -1.011
H -0.909 1.438 -2.034

O=[N+]([O-])C(=S)C[SiH3]:

12
O=[N+]([O-])C(=S)C[SiH3]
O -1.228 -2.389 -0.651
N -1.340 -1.320 -0.090
O -2.297 -0.562 -0.168
C -0.195 -0.859 0.806
S 0.612 -1.965 1.637
C 0.024 0.597 0.722
Si 1.009 1.032 -0.840
H 0.592 0.926 1.590
H -0.929 1.120 0.671
H 2.357 0.451 -0.726
H 0.314 0.469 -2.011
H 1.082 2.499 -0.940

CSCC(=N)Cl:

12
CSCC(=N)Cl
C -1.386 -0.406 1.171
S 0.255 0.161 1.652
C 0.749 0.945 0.102
C 0.946 -0.056 -0.991
N 0.109 -0.225 -1.914
Cl 2.424 -1.002 -0.839
H -1.331 -1.102 0.338
H -1.802 -0.913 2.038
H -2.021 0.436 0.906
H 1.680 1.468 0.310
H -0.012 1.654 -0.216
H 0.389 -0.961 -2.558

COCc1ccnc(CN)n1:

22
COCc1ccnc(CN)n1
C -1.382 -0.247 -3.873
O -1.455 -0.214 -2.465
C -0.197 0.036 -1.895
C -0.301 0.038 -0.400
C -1.493 -0.190 0.271
C -1.432 -0.171 1.655
N -0.301 0.053 2.325
C 0.791 0.263 1.584
C 2.081 0.553 2.317
N 2.234 -0.084 3.612
N 0.842 0.267 0.251
H -0.711 -1.040 -4.212
H -1.028 0.709 -4.271
H -2.384 -0.441 -4.243
H 0.529 -0.730 -2.192
H 0.200 1.005 -2.222
H -2.409 -0.377 -0.266
H -2.318 -0.341 2.253
H 2.143 1.635 2.452
H 2.907 0.273 1.667
H 2.279 -1.087 3.493
H 1.403 0.090 4.164

C=C(/C=C/C1CC1)c1ccco1:

24
C=C(/C=C/C1CC1)c1ccco1
C 0.368 1.023 -2.172
C 0.201 0.933 -0.841
C -0.037 -0.348 -0.155
C 0.571 -1.493 -0.483
C 0.302 -2.811 0.129
C -0.948 -3.077 0.914
C -0.787 -3.686 -0.450
C 0.232 2.109 0.014
C 0.225 2.254 1.369
C 0.285 3.659 1.629
C 0.323 4.259 0.415
O 0.290 3.335 -0.580
H 0.286 0.144 -2.792
H 0.571 1.972 -2.645
H -0.741 -0.334 0.670
H 1.323 -1.474 -1.266
H 1.184 -3.346 0.452
H -1.664 -2.277 1.017
H -0.870 -3.728 1.770
H -1.373 -3.262 -1.251
H -0.602 -4.746 -0.522
H 0.197 1.456 2.090
H 0.299 4.151 2.585
H 0.368 5.285 0.101

CC(=O)O[C@@H](Cl)COc1ccccc1:

25
CC(=O)O[C@@H](Cl)COc1ccccc1
C 3.477 -1.146 2.403
C 3.352 -0.233 1.226
O 4.001 0.750 1.010
O 2.366 -0.677 0.390
C 2.161 0.077 -0.773
Cl 3.216 -0.521 -2.082
C 0.726 -0.100 -1.198
O -0.057 0.546 -0.219
C -1.412 0.477 -0.363
C -2.156 1.118 0.627
C -3.540 1.105 0.565
C -4.195 0.457 -0.481
C -3.448 -0.176 -1.461
C -2.053 -0.173 -1.413
H 2.509 -1.259 2.886
H 4.204 -0.740 3.097
H 3.796 -2.128 2.060
H 2.424 1.117 -0.605
H 0.495 -1.166 -1.254
H 0.583 0.355 -2.180
H -1.631 1.616 1.429
H -4.110 1.605 1.335
H -5.274 0.450 -0.528
H -3.942 -0.682 -2.277
H -1.493 -0.671 -2.190

CO/C(CC(F)(F)F)=N\CF:

18
CO/C(CC(F)(F)F)=N\CF
C -1.642 -0.684 -1.163
O -0.237 -0.775 -0.929
C 0.399 0.187 -0.213
C -0.388 1.132 0.655
C -0.690 0.564 2.023
F -1.422 1.433 2.731
F 0.413 0.306 2.717
F -1.393 -0.577 1.952
N 1.659 0.275 -0.232
C 2.372 -0.652 -1.052
F 3.706 -0.324 -1.018
H -2.205 -0.742 -0.235
H -1.884 -1.538 -1.784
H -1.887 0.231 -1.701
H 0.221 2.018 0.807
H -1.335 1.425 0.209
H 2.045 -0.607 -2.091
H 2.271 -1.671 -0.676